**Geometry, computed (gas phase, Å, at the energy minimum)**

**CO[C@@H]1[C@@H]2[C@H](Br)CNC[C@@]2(CCO)CO[C@@H]1NN, C11H22BrN3O3**

40
C11H22BrN3O3
H 3.0185 -1.3751 -1.3004
H -0.1055 -1.3081 2.0803
H -0.4769 -0.3788 -1.7432
H -3.6357 1.3592 2.8583
N -3.7146 0.9884 1.9216
H -1.3201 3.0623 -2.2352
H -0.8026 -2.4395 0.9087
H 4.2354 0.4294 -0.4357
C -1.4184 0.7587 1.2724
H -0.6146 -2.7557 -2.6885
N -2.6248 1.5047 1.1620
H -0.2240 -3.3364 -1.0777
H 2.0495 -1.8356 1.4138
H -1.5954 3.5382 -0.5416
C 0.5912 -0.9909 0.0595
C 0.1221 -1.2179 -1.3959
C -0.9271 3.0090 -1.2239
C -0.3300 1.3923 0.4018
O -0.8454 1.6332 -0.8921
C 1.8655 -1.8092 0.3340
H -1.0898 0.7664 2.3202
H -0.0577 2.3447 0.8701
Br 2.1163 1.4039 -2.1353
H -3.6520 -0.0231 1.9727
C 3.3352 0.0867 0.0700
H -2.1653 -1.6459 -0.7106
H 2.3863 2.0253 0.2195
H 1.0017 -1.2380 -2.0405
H 1.1784 0.4497 1.4770
C 2.1768 1.0446 -0.2063
H 0.0609 3.4742 -1.2046
C -0.6673 -2.4988 -1.6304
O -2.0446 -2.3937 -1.3047
H 1.7227 -2.8407 0.0090
C -0.4875 -1.4082 1.0556
N 3.0734 -1.2914 -0.2931
H -2.9091 1.5237 0.1918
C 0.9016 0.4820 0.4089
H 3.5256 0.1162 1.1487
O -1.6525 -0.6061 0.9039

Rotational constants (GHz): 0.458, 0.277, 0.227

**CO[C@@H]1[C@@H]2[C@H](Br)CNC[C@@]2(CCO)CO[C@H]1NN, C11H22BrN3O3**

40
C11H22BrN3O3
H -2.4736 0.9633 -1.5262
N -2.6467 0.8831 1.8202
H 0.3649 0.6437 1.5407
H -2.5200 -0.5675 3.3062
O 1.0948 0.9559 -1.4024
H -2.6945 -0.4444 -0.5073
H 0.4724 2.3760 -0.0413
H 3.9571 1.4877 -1.0881
C -1.4872 -0.7779 -2.2049
C -1.8297 1.6351 0.8794
H -2.4836 2.2794 0.2902
O -0.7333 -0.1041 -3.1991
C -1.9470 0.1211 -1.0642
H -0.9509 -1.6431 -1.8246
C -0.9621 0.7637 -0.0611
N 3.5601 1.9657 -0.2820
H 2.7216 -2.5173 -0.9044
Br -1.9064 -2.4480 1.1987
C 0.0373 1.6803 -0.7638
H -1.2353 0.6417 3.3074
H -0.4435 2.2424 -1.5624
H 2.5987 -0.3120 -1.1931
H -2.3854 -1.1333 -2.7100
C 1.9163 0.2221 -0.5191
H 3.0476 2.7571 -0.6461
C 1.1082 -0.7986 0.2937
H 1.9088 -3.3235 0.4592
H -1.1732 2.2843 1.4683
O 0.7695 -1.8975 -0.5146
H 1.4148 -3.6750 -1.2123
C -0.1124 -0.1117 0.8954
H -0.2147 -1.3908 2.6172
N 2.6186 1.1202 0.3693
C 1.7638 -2.8986 -0.5382
H 3.1203 0.5955 1.0720
H -3.3543 0.3487 1.3334
H 0.1079 0.1379 -2.7959
H 1.7305 -1.1495 1.1311
C -0.9021 -0.9213 1.9143
C -1.8573 0.0090 2.6643

Rotational constants (GHz): 0.458, 0.269, 0.254

**CO[C@@H]1[C@H]2[C@@H](Br)CNC[C@@]2(CCO)CO[C@@H]1NN, C11H22BrN3O3**

40
C11H22BrN3O3
H -0.8627 2.1240 0.2673
H 0.9215 -3.8516 1.7400
C -0.7250 -0.5564 -1.7548
Br -1.6566 -2.2505 -2.1134
O 0.2092 -1.9731 1.5463
H -0.0560 -0.4796 -2.6073
H -1.5235 -1.7399 0.4606
C -1.1889 -0.0753 1.7055
H -2.2540 0.5713 -2.7575
C 0.2181 -3.3176 1.1074
H 3.4338 0.5599 -2.4827
H 1.6337 0.0114 1.6474
C 2.3622 0.5724 -2.2712
H -2.4059 0.5846 -1.0045
H 2.1884 2.3126 -3.1359
H -0.7751 -3.7625 1.2052
H -1.7040 1.0678 3.8198
H -0.2995 1.8763 -2.5656
H 1.5200 1.7814 1.5823
H -1.0937 -1.2609 3.3128
H 2.8088 0.1677 -0.2578
N -1.7893 -0.6925 2.8497
H -3.2160 0.5097 3.5119
H 0.5349 -3.4020 0.0644
H -1.9770 0.4794 1.1856
C 0.7574 0.7731 -0.1720
N -0.9347 1.8551 -1.7766
N -2.2886 0.2382 3.8087
H 2.5579 1.8698 -0.5868
C 1.0034 0.8508 1.3405
C 0.0932 -0.6088 -0.4627
H 1.9814 -0.4151 -2.5263
H 0.4531 2.8635 -0.6098
H 0.9020 -1.3279 -0.6231
O -0.1893 0.8672 2.1014
C -0.6591 -1.1517 0.7747
C 2.1617 0.8701 -0.7957
C -0.1597 1.9619 -0.5500
C -1.6894 0.6144 -1.8280
O 1.7075 1.4830 -3.1499

Rotational constants (GHz): 0.361, 0.304, 0.220

**CO[C@@H]1[C@@H](NO)[C@@H](C(N)=O)C[C@@]1(/C=C(/F)n1cnnn1)B(O)O, C10H16BFN6O5**

39
C10H16BFN6O5
H 1.7781 -0.3098 0.6613
H 1.7813 -0.4014 -1.7615
H -2.6161 0.0755 2.5470
H -0.7175 2.2183 0.8582
H -3.1196 -1.7509 -2.4114
C -0.9059 0.3650 -1.2956
O 0.1152 3.0298 -0.7828
H -0.3196 -2.1790 -0.9740
C 0.2461 1.0441 -2.0479
C -0.2559 -1.7085 -0.0013
C -0.4726 -2.9103 3.4379
C -2.7690 -0.9968 -1.7132
C -0.3200 -0.2087 0.0697
H -1.6669 1.1237 -1.0861
H 4.4770 2.0555 -0.7618
B -1.2407 0.3816 1.2278
H -0.4838 3.7784 -0.8432
N -0.1690 -2.2448 4.5242
H -3.4448 -0.1379 -1.7344
N 0.6693 -1.1594 2.8237
O -2.0959 -0.4280 1.9155
H 0.8683 2.8534 -2.5812
N 3.6853 1.4508 -0.6390
N 0.0378 -2.2657 2.3739
H -1.0319 -3.8245 3.3751
O -1.2766 1.7192 1.4668
H -2.7604 -1.4143 -0.7031
H 3.5380 1.0122 0.2494
N 0.0310 2.4825 -2.1350
H 1.1431 1.3256 0.6488
C 1.5261 0.5751 -1.3356
C 2.7258 1.4609 -1.5939
H 0.2317 0.7150 -3.0856
F -0.1059 -3.8813 0.8281
C 1.1232 0.3718 0.1230
C -0.1126 -2.5528 1.0090
O -1.4721 -0.6138 -2.1349
O 2.8412 2.1111 -2.6217
N 0.5383 -1.1617 4.1038

Rotational constants (GHz): 0.404, 0.190, 0.174

**CO[C@@H]1[C@@H](NO)C[C@@H]1SC1CCCCC1, C11H21NO2S**

36
C11H21NO2S
H -1.7197 4.8919 1.0584
H -0.5124 1.3698 -0.7612
H -0.9851 -1.3348 0.4713
C -0.0471 1.4253 0.2282
H -0.6543 1.4780 2.2768
C -0.0111 3.9390 0.1406
C -1.1103 3.9976 1.1955
C -0.3173 -1.3386 -1.6897
C 0.6672 -2.6592 -0.3222
N 0.8467 -3.3233 -2.8317
H 2.5260 -3.4115 2.2277
H -1.2525 -1.8374 -1.9397
H -0.4661 3.9551 -0.8543
C 1.5697 -3.2441 1.7417
H -0.0389 -3.4892 -0.2138
H 1.5895 2.6238 -0.4969
H 0.9708 -4.1583 1.7916
H -1.7690 0.5982 1.2422
O -0.2592 -4.2113 -2.5794
C -0.0970 -1.3127 -0.1559
C 0.8677 -2.3127 -1.7993
H 0.6307 4.8184 0.2089
H 1.8046 -1.7668 -1.9126
H -2.5095 2.7157 0.1848
S 1.0334 -0.0230 0.3990
H -0.6525 4.0725 2.1864
O 1.8383 -2.8947 0.3976
H 1.6589 -3.9179 -2.7006
H 1.3557 2.6905 1.2440
H -2.7432 2.7796 1.9225
C 0.8299 2.6734 0.2839
C -1.1357 1.4849 1.2947
C -1.9811 2.7475 1.1426
H -0.7301 -4.1926 -3.4145
H 1.0416 -2.4382 2.2571
H -0.2388 -0.3951 -2.2235

Rotational constants (GHz): 1.042, 0.248, 0.228

**CO[C@@H]1[C@H](NO)C[C@H]1SC1CCCCC1, C11H21NO2S**

36
C11H21NO2S
C 1.3145 0.4210 -1.0179
H 2.8324 1.0191 2.0337
C 1.3994 0.9031 0.4267
H 0.6370 0.4070 1.0267
H 1.4453 -0.6655 -1.0484
O -3.7353 -2.5600 1.3076
C -2.0134 -0.2085 0.3421
H 4.8573 1.1023 0.5654
C -1.8546 -0.2953 2.6712
H -0.8825 -1.4277 -1.0392
H -1.2994 -0.7983 3.4582
H -4.0585 -2.6653 -0.5968
C 3.8673 1.3096 0.1568
H 1.1852 1.9761 0.4403
H 2.2009 2.1519 -1.9208
H -2.9122 -2.8444 1.7131
C -2.7805 -0.5215 -1.6231
C 2.3944 1.0752 -1.8758
O -1.3765 -0.8006 1.4371
C -3.3209 -0.8327 -0.2112
H -3.1195 0.4507 -1.9762
H 4.0054 -0.2375 -1.3274
H 2.3361 0.6953 -2.8963
C -1.3571 -0.4478 -1.0250
H 2.9715 -0.4280 1.0521
H -2.1536 0.8663 0.5038
N -3.3111 -2.2726 -0.0353
H 3.7313 2.3951 0.1853
S -0.2923 0.7780 -1.7842
H -4.2634 -0.3757 0.0969
H -2.9208 -0.4966 2.7928
H -1.6803 0.7820 2.7406
C 3.7827 0.8331 -1.2889
C 2.7887 0.6501 1.0078
H 4.5337 1.3346 -1.9009
H -2.9511 -1.2723 -2.3910

Rotational constants (GHz): 1.020, 0.279, 0.236